**Enthalpies of isomers of C15H17FO (calculated, gas phase, 298.15 K, from a machine-learned potential, ±0.012 eV)**

isomer: relative enthalpy (eV)
C#Cc1cc(F)cc2c1[C@H](OC)C[C@@H](C)CC2: 0.000
C#Cc1cc(F)cc2c1[C@H](OC)C[C@H](C)CC2: 0.116